**Electron affinities of radicals (computed, isolated molecules, 298.15 K, ±2 kJ/mol)**

radical: anion | electron affinity (kJ/mol)
CSc1ccnc([NH])n1: CSc1ccnc([NH-])n1 | 248